## Vibrations, calculated (isolated molecules, harmonic)

### COC(=O)C[C@H](C)n1cnnn1, C6H10N4O2

Vibrational wavenumbers, cm⁻¹: 32, 44, 70, 122, 144, 158, 190, 220, 242, 288, 302, 374, 469, 514, 580, 671, 687, 721, 735, 868, 908, 924, 947, 983, 1033, 1041, 1050, 1110, 1130, 1150, 1186, 1191, 1213, 1221, 1253, 1264, 1317, 1333, 1378, 1416, 1423, 1461, 1475, 1483, 1498, 1498, 1508, 1511, 1519, 1788, 3054, 3065, 3070, 3099, 3124, 3136, 3147, 3155, 3187, 3296
Zero-point energy: 460 kJ/mol
Entropy at 298.15 K (vibrations below 60 cm^-1 counted as 60): 452.1 J/(mol K)
Rotational constants (GHz): 1.451, 0.663, 0.542

### COC(=O)C[C@H](CC#N)c1csc([Si](C)(C)C)c1, C13H19NO2SSi

Vibrational wavenumbers, cm⁻¹: 7, 23, 30, 42, 48, 62, 93, 100, 129, 153, 153, 156, 169, 170, 173, 183, 190, 192, 221, 258, 271, 285, 299, 338, 371, 378, 385, 476, 519, 572, 591, 635, 641, 674, 678, 702, 705, 711, 743, 768, 777, 779, 838, 862, 864, 868, 878, 885, 913, 917, 939, 976, 1031, 1037, 1053, 1130, 1168, 1186, 1206, 1213, 1221, 1235, 1253, 1289, 1291, 1298, 1313, 1330, 1373, 1391, 1417, 1452, 1456, 1459, 1460, 1465, 1469, 1469, 1477, 1481, 1482, 1498, 1508, 1578, 1787, 2292, 3027, 3028, 3030, 3057, 3068, 3069, 3076, 3102, 3108, 3110, 3111, 3116, 3117, 3118, 3125, 3151, 3184, 3203, 3233
Zero-point energy: 775 kJ/mol
Entropy at 298.15 K (vibrations below 60 cm^-1 counted as 60): 653.7 J/(mol K)
Rotational constants (GHz): 0.618, 0.159, 0.152

### COC(=O)C[C@H](CO)c1nnoc1Cl, C7H9ClN2O4

Vibrational wavenumbers, cm⁻¹: 12, 34, 46, 82, 122, 140, 153, 173, 193, 225, 238, 279, 297, 363, 391, 466, 509, 517, 582, 642, 664, 681, 693, 734, 780, 885, 923, 960, 996, 1010, 1039, 1091, 1125, 1136, 1185, 1206, 1212, 1220, 1236, 1248, 1326, 1347, 1357, 1391, 1418, 1420, 1439, 1462, 1482, 1497, 1508, 1520, 1633, 1790, 3028, 3056, 3066, 3069, 3122, 3130, 3152, 3185, 3796
Zero-point energy: 447 kJ/mol
Entropy at 298.15 K (vibrations below 60 cm^-1 counted as 60): 499.3 J/(mol K)
Rotational constants (GHz): 0.960, 0.348, 0.285

### COC(=O)C[C@](N)(C=O)c1cc2nonc2c([C@H](O)C(N)=O)n1, C12H13N5O6

Vibrational wavenumbers, cm⁻¹: 16, 24, 33, 44, 60, 80, 94, 101, 111, 130, 153, 168, 191, 223, 235, 261, 267, 289, 306, 320, 331, 334, 350, 357, 395, 411, 433, 445, 484, 502, 511, 537, 570, 629, 634, 654, 664, 682, 704, 709, 780, 796, 807, 831, 855, 886, 889, 897, 901, 925, 926, 951, 983, 1011, 1028, 1050, 1055, 1087, 1120, 1160, 1174, 1184, 1186, 1218, 1250, 1258, 1267, 1316, 1331, 1336, 1368, 1374, 1396, 1404, 1442, 1457, 1472, 1485, 1496, 1506, 1506, 1554, 1582, 1644, 1650, 1659, 1773, 1775, 1782, 3001, 3038, 3066, 3079, 3150, 3150, 3183, 3246, 3496, 3573, 3585, 3683, 3715
Zero-point energy: 701 kJ/mol
Entropy at 298.15 K (vibrations below 60 cm^-1 counted as 60): 638.2 J/(mol K)
Rotational constants (GHz): 0.327, 0.209, 0.195

### COC(=O)C[C@H](N)Oc1nccn1C(=O)O, C8H11N3O5

Vibrational wavenumbers, cm⁻¹: 14, 32, 39, 63, 96, 110, 138, 149, 158, 182, 218, 280, 300, 331, 360, 376, 425, 453, 497, 527, 552, 601, 618, 638, 695, 699, 735, 749, 781, 798, 842, 863, 878, 918, 938, 999, 1012, 1058, 1076, 1131, 1168, 1174, 1184, 1186, 1221, 1246, 1262, 1270, 1279, 1346, 1373, 1398, 1428, 1454, 1465, 1476, 1483, 1496, 1508, 1584, 1616, 1669, 1800, 1846, 3066, 3075, 3123, 3136, 3149, 3182, 3270, 3316, 3519, 3612, 3803
Zero-point energy: 547 kJ/mol
Entropy at 298.15 K (vibrations below 60 cm^-1 counted as 60): 527.8 J/(mol K)
Rotational constants (GHz): 0.762, 0.363, 0.278

### COC(=O)C[C@](O)(C=O)/C(=N/O)n1nnnc1OC(F)(F)F, C8H8F3N5O6

Vibrational wavenumbers, cm⁻¹: 15, 20, 34, 45, 57, 67, 82, 90, 99, 131, 148, 160, 170, 191, 209, 251, 266, 312, 316, 330, 341, 359, 374, 392, 410, 448, 459, 464, 525, 536, 562, 623, 626, 658, 682, 710, 722, 725, 733, 782, 823, 842, 887, 937, 955, 1001, 1008, 1042, 1057, 1087, 1119, 1152, 1157, 1186, 1205, 1220, 1223, 1241, 1280, 1301, 1307, 1328, 1341, 1354, 1377, 1413, 1447, 1465, 1480, 1496, 1508, 1530, 1604, 1712, 1769, 1811, 3063, 3070, 3093, 3146, 3155, 3184, 3661, 3824
Zero-point energy: 514 kJ/mol
Entropy at 298.15 K (vibrations below 60 cm^-1 counted as 60): 633.3 J/(mol K)
Rotational constants (GHz): 0.517, 0.172, 0.156